A relaxed molecule, computed positions (Å). Atoms in the order of the SMILES, hydrogens last

C#CC[C@H]1CC[C@@H]1C(C)(C)C

Bonds of each atom but hydrogen, with their lengths:
C1: C2 1.20, H12 1.06
C2: C1 1.20, C3 1.46
C3: C2 1.46, C4 1.53, H13 1.09, H14 1.10
C4: C3 1.53, C5 1.54, C7 1.55, H15 1.09
C5: C4 1.54, C6 1.54, H16 1.09, H17 1.09
C6: C5 1.54, C7 1.54, H18 1.08, H19 1.10
C7: C4 1.55, C6 1.54, C8 1.53, H20 1.10
C8: C7 1.53, C9 1.53, C10 1.53, C11 1.53
C9: C8 1.53, H21 1.09, H22 1.09, H23 1.09
C10: C8 1.53, H24 1.10, H25 1.10, H26 1.08
C11: C8 1.53, H27 1.09, H28 1.09, H29 1.09

Triple bond: C1#C2

Angles: C1–C2–C3 179°, C2–C3–C4 113°, C3–C4–C5 119°, C3–C4–C7 120°, C5–C4–C7 88°, C4–C5–C6 88°, C5–C6–C7 88°, C4–C7–C6 88°, C4–C7–C8 122°, C6–C7–C8 121°, C7–C8–C9 109°, C7–C8–C10 113°, C7–C8–C11 108°, C9–C8–C10 109°, C9–C8–C11 109°, C10–C8–C11 109°

29
C#CC[C@H]1CC[C@@H]1C(C)(C)C
C -0.06 1.69 -3.41
C 0.70 1.10 -2.69
C 1.61 0.39 -1.79
C 1.27 0.58 -0.31
C 1.21 2.01 0.26
C 0.05 1.55 1.17
C -0.18 0.38 0.19
C -0.69 -0.97 0.69
C -0.79 -1.94 -0.49
C 0.21 -1.58 1.76
C -2.09 -0.76 1.28
H -0.73 2.21 -4.05
H 2.63 0.74 -1.97
H 1.59 -0.68 -2.04
H 1.95 -0.03 0.28
H 2.11 2.40 0.73
H 0.86 2.71 -0.50
H 0.41 1.21 2.13
H -0.78 2.25 1.33
H -0.86 0.72 -0.60
H -1.42 -1.53 -1.28
H 0.20 -2.14 -0.91
H -1.22 -2.89 -0.17
H 1.21 -1.80 1.36
H -0.21 -2.53 2.11
H 0.32 -0.93 2.62
H -2.51 -1.71 1.62
H -2.05 -0.09 2.14
H -2.76 -0.33 0.54